Computed bond lengths and angles of O=C(NCCc1ncns1)N[C@@H]1OCC[C@H]2NCNC[C@H]12 (gas phase, atoms numbered as in the SMILES, hydrogens last)

| bond | length (Å) |
| --- | --- |
| O1=C2 | 1.220 |
| C2-N3 | 1.366 |
| N3-C4 | 1.445 |
| C4-C5 | 1.532 |
| C5-C6 | 1.491 |
| C6:N7 | 1.313 |
| N7:C8 | 1.363 |
| C8:N9 | 1.314 |
| N9:S10 | 1.647 |
| C2-N11 | 1.381 |
| N11-C12 | 1.440 |
| C12-O13 | 1.425 |
| O13-C14 | 1.427 |
| C14-C15 | 1.518 |
| C15-C16 | 1.518 |
| C16-N17 | 1.456 |
| N17-C18 | 1.463 |
| C18-N19 | 1.446 |
| N19-C20 | 1.460 |
| C20-C21 | 1.529 |
| S10:C6 | 1.710 |
| C21-C12 | 1.523 |
| C21-C16 | 1.527 |
| N3-H22 | 1.008 |
| C4-H23 | 1.088 |
| C4-H24 | 1.088 |
| C5-H25 | 1.089 |
| C5-H26 | 1.091 |
| C8-H27 | 1.079 |
| N11-H28 | 1.004 |
| C12-H29 | 1.092 |
| C14-H30 | 1.087 |
| C14-H31 | 1.094 |
| C15-H32 | 1.093 |
| C15-H33 | 1.091 |
| C16-H34 | 1.105 |
| N17-H35 | 1.013 |
| C18-H36 | 1.099 |
| C18-H37 | 1.088 |
| N19-H38 | 1.013 |
| C20-H39 | 1.094 |
| C20-H40 | 1.090 |
| C21-H41 | 1.094 |

| angle | value (degrees) |
| --- | --- |
| O1-C2-N3 | 123.6 |
| O1-C2-N11 | 121.9 |
| N3-C2-N11 | 114.5 |
| C2-N3-C4 | 118.9 |
| N3-C4-C5 | 112.7 |
| C4-C5-C6 | 110.6 |
| C5-C6-N7 | 123.9 |
| C5-C6-S10 | 124.7 |
| N7-C6-S10 | 111.3 |
| C6-N7-C8 | 108.5 |
| N7-C8-N9 | 120.1 |
| C8-N9-S10 | 106.8 |
| N9-S10-C6 | 93.3 |
| C2-N11-C12 | 123.5 |